Geometry and vibrations, computed (isolated molecules, Å, at the energy minimum)

O=[N+]([O-])c1ccc(C/N=C/CO)cc1, C9H10N2O3:

24
C9H10N2O3
N -0.14 0.71 4.36
H 0.89 1.92 2.24
H 0.84 1.11 -0.12
H 0.46 0.45 -4.96
C -0.82 -1.43 1.39
O 1.90 1.08 -3.64
C -0.19 0.08 -2.98
H 0.13 -2.21 -1.06
C 0.55 0.92 -3.98
C -0.17 0.22 2.97
H -1.36 -1.31 -1.34
O 0.41 1.78 4.57
H -1.25 -0.09 -3.15
H -1.30 -2.37 1.16
O -0.65 0.00 5.22
C 0.42 0.99 1.98
C -0.80 -0.99 2.70
C -0.31 -1.21 -1.05
C 0.38 0.53 0.67
H 2.03 0.55 -2.84
C -0.24 -0.68 0.37
H 0.06 1.90 -4.04
N 0.43 -0.39 -1.98
H -1.24 -1.55 3.50

Frequencies (harmonic, cm-1): 14, 45, 54, 58, 104, 176, 206, 236, 274, 291, 310, 416, 420, 440, 466, 479, 531, 637, 659, 691, 732, 750, 803, 847, 856, 867, 878, 929, 984, 1000, 1028, 1035, 1072, 1101, 1125, 1135, 1150, 1198, 1221, 1258, 1263, 1310, 1330, 1343, 1361, 1387, 1393, 1448, 1469, 1487, 1504, 1536, 1586, 1652, 1656, 1735, 2984, 3007, 3036, 3043, 3064, 3181, 3213, 3236, 3236, 3716
Zero-point energy: 116.7 kcal/mol
Entropy at 298.15 K (vibrations below 60 cm^-1 counted as 60): 477.4 J/(mol K)
Rotational constants (GHz): 1.930, 0.265, 0.238

O=[N+]([O-])c1ccc(C/N=C\CO)cc1, C9H10N2O3:

24
C9H10N2O3
H 0.20 0.98 -2.57
H -1.82 0.38 3.06
H 0.53 0.83 2.33
C -1.42 -0.05 2.16
C 1.79 -0.11 0.13
C 0.37 -0.38 0.57
H 2.33 2.93 -1.13
C -0.12 0.19 1.74
C 2.16 1.86 -1.12
C 2.14 1.17 -2.47
C -0.46 -1.19 -0.20
N -3.60 -1.13 1.81
H 2.27 1.92 -3.25
O 0.96 0.41 -2.69
H 2.96 0.46 -2.54
C -1.77 -1.45 0.20
H -2.43 -2.08 -0.38
H 2.47 -0.46 0.91
O -3.98 -0.61 2.84
H 2.00 -0.66 -0.79
C -2.22 -0.87 1.38
H -0.09 -1.62 -1.12
N 2.00 1.33 0.03
O -4.29 -1.85 1.10

Frequencies (harmonic, cm-1): 23, 41, 57, 77, 97, 157, 184, 251, 257, 290, 346, 375, 391, 418, 475, 521, 532, 640, 653, 688, 709, 760, 813, 853, 865, 869, 882, 929, 982, 998, 1001, 1008, 1035, 1038, 1116, 1125, 1133, 1197, 1211, 1232, 1250, 1327, 1344, 1374, 1375, 1388, 1405, 1417, 1450, 1505, 1513, 1535, 1585, 1650, 1656, 1705, 3042, 3046, 3092, 3098, 3108, 3200, 3200, 3235, 3236, 3834
Zero-point energy: 116.9 kcal/mol
Entropy at 298.15 K (vibrations below 60 cm^-1 counted as 60): 476.8 J/(mol K)
Rotational constants (GHz): 1.743, 0.321, 0.291

O=[N+]([O-])c1ccc(C/N=C\S)cc1, C8H8N2O2S:

21
C8H8N2O2S
C 0.20 -1.29 0.45
C -0.25 -0.47 -0.59
H -0.13 0.09 -2.65
H -2.27 1.59 1.22
H 0.10 -1.70 2.57
C -1.13 0.57 -0.31
O -1.15 -0.55 4.24
O -2.37 1.11 3.56
C 2.36 0.26 -2.18
H -1.47 1.21 -1.11
C -1.12 -0.04 1.99
H -0.16 -1.65 -2.36
C -1.58 0.79 0.99
H 3.44 0.21 -2.20
C 0.24 -0.71 -2.00
H 2.86 2.48 -2.58
C -0.24 -1.08 1.75
H 0.90 -2.09 0.24
S 1.68 1.89 -2.37
N 1.69 -0.80 -2.03
N -1.58 0.19 3.37

Frequencies (harmonic, cm-1): 6, 24, 53, 78, 143, 204, 236, 262, 318, 350, 373, 416, 472, 518, 527, 554, 639, 661, 706, 746, 761, 810, 852, 865, 871, 900, 957, 983, 999, 1006, 1029, 1037, 1122, 1134, 1197, 1226, 1247, 1326, 1343, 1348, 1365, 1388, 1447, 1514, 1535, 1586, 1650, 1656, 1666, 2723, 3009, 3086, 3155, 3188, 3202, 3236, 3236
Zero-point energy: 95.7 kcal/mol
Entropy at 298.15 K (vibrations below 60 cm^-1 counted as 60): 458.6 J/(mol K)
Rotational constants (GHz): 1.673, 0.327, 0.303

O=[N+]([O-])c1ccc(C/N=C/c2ccncc2)cc1, C13H11N3O2:

29
C13H11N3O2
C 0.67 -1.72 0.12
C -0.06 4.71 -0.27
C -0.17 2.62 -1.43
O -1.29 -3.86 4.09
N -0.60 -4.33 3.20
H -1.36 2.73 -3.23
C 0.15 1.20 -1.59
C -0.54 -2.10 2.18
H -0.40 -0.20 1.19
H -0.24 0.71 -2.49
H 2.20 -0.94 -1.12
H -1.15 -1.74 3.00
H 0.65 -1.16 -1.94
O -0.25 -5.50 3.13
H 0.92 2.91 0.40
N -0.83 5.34 -1.17
H 0.28 5.31 0.56
H 0.90 -4.98 1.11
C 0.29 3.37 -0.35
C 1.03 -3.07 0.10
C -0.16 -3.43 2.13
C -1.27 4.61 -2.20
C 0.62 -3.93 1.11
H -1.89 5.13 -2.91
C 1.12 -0.83 -1.01
H 1.65 -3.44 -0.70
C -0.12 -1.24 1.17
N 0.85 0.57 -0.74
C -0.97 3.26 -2.37

Frequencies (harmonic, cm-1): 12, 22, 35, 54, 84, 104, 146, 174, 242, 269, 286, 305, 384, 389, 396, 416, 472, 505, 530, 538, 634, 660, 666, 676, 693, 749, 752, 806, 831, 849, 858, 871, 886, 893, 973, 984, 992, 999, 1006, 1009, 1026, 1035, 1082, 1084, 1104, 1123, 1134, 1197, 1219, 1231, 1250, 1256, 1267, 1313, 1342, 1353, 1370, 1387, 1406, 1443, 1448, 1484, 1529, 1536, 1585, 1608, 1646, 1652, 1656, 1707, 2973, 3014, 3059, 3174, 3180, 3180, 3191, 3211, 3215, 3234, 3236
Zero-point energy: 139.1 kcal/mol
Entropy at 298.15 K (vibrations below 60 cm^-1 counted as 60): 519.1 J/(mol K)
Rotational constants (GHz): 1.240, 0.138, 0.129